## Bond dissociation enthalpy by substituent, computed (gas phase, 298.15 K, from a machine-learned potential, ±0.6 kcal/mol)

| substituent | molecule | product | bond dissociation enthalpy (kcal/mol) |
| --- | --- | --- | --- |
| propargyl | C#CCc1ccc(-c2cccs2)cc1 | C#CCc1c[c]c(-c2cccs2)cc1 + [H] | 112.0 |
| dimethylphosphino | CP(C)c1ccc(-c2cccs2)cc1 | CP(C)c1c[c]c(-c2cccs2)cc1 + [H] | 112.1 |
| H | c1ccc(-c2cccs2)cc1 | [c]1ccccc1-c1cccs1 + [H] | 112.3 |
| phenoxy | c1ccc(Oc2ccc(-c3cccs3)cc2)cc1 | [c]1cc(Oc2ccccc2)ccc1-c1cccs1 + [H] | 112.6 |
| fluoro | Fc1ccc(-c2cccs2)cc1 | Fc1c[c]c(-c2cccs2)cc1 + [H] | 113.0 |